A molecule relaxed and distorted, calculated positions (Å). Atoms in the order of the SMILES, hydrogens last

**OCCc1cccc(OC(F)(F)F)c1**

1.383 eV higher:
O1: at (-2.089, -0.216, 2.500)
C2: at (-2.348, -0.885, 1.204)
C3: at (-1.069, -1.643, 0.769)
C4: at (0.059, -0.826, 0.481)
C5: at (1.014, -0.541, 1.564)
C6: at (2.055, 0.379, 1.303)
C7: at (2.186, 0.988, 0.057)
C8: at (1.152, 0.811, -0.887)
O9: at (1.434, 1.479, -1.992)
C10: at (0.481, 1.394, -3.053)
F11: at (0.359, 0.203, -3.602)
F12: at (-0.711, 1.840, -2.707)
F13: at (0.917, 2.289, -4.026)
C14: at (0.130, -0.035, -0.670)
H15: at (-1.336, 0.406, 2.447)
H16: at (-2.670, -0.145, 0.562)
H17: at (-3.233, -1.559, 1.399)
H18: at (-0.931, -2.427, 1.589)
H19: at (-1.407, -2.148, -0.091)
H20: at (0.947, -1.130, 2.529)
H21: at (2.804, 0.503, 1.955)
H22: at (2.950, 1.717, -0.169)
H23: at (-0.648, -0.211, -1.475)

Relaxed:
O1: at (-2.109, -0.230, 2.528)
C2: at (-2.350, -0.877, 1.292)
C3: at (-1.142, -1.673, 0.808)
C4: at (0.037, -0.776, 0.547)
C5: at (1.008, -0.571, 1.522)
C6: at (2.060, 0.313, 1.292)
C7: at (2.152, 0.995, 0.091)
C8: at (1.179, 0.784, -0.878)
O9: at (1.382, 1.515, -2.045)
C10: at (0.498, 1.449, -3.057)
F11: at (0.381, 0.219, -3.561)
F12: at (-0.723, 1.847, -2.698)
F13: at (0.932, 2.248, -4.012)
C14: at (0.123, -0.087, -0.666)
H15: at (-1.372, 0.374, 2.407)
H16: at (-2.647, -0.153, 0.528)
H17: at (-3.189, -1.546, 1.467)
H18: at (-0.885, -2.414, 1.565)
H19: at (-1.417, -2.205, -0.105)
H20: at (0.943, -1.108, 2.458)
H21: at (2.814, 0.467, 2.051)
H22: at (2.959, 1.681, -0.116)
H23: at (-0.631, -0.251, -1.421)